# Isomers, calculated (gas phase, 298.15 K)

## C11H10O2S (±0.01 eV)

| isomer | ΔH relative to the lowest isomer listed (eV) |
| --- | --- |
| C=C/C=C(\C(=O)c1cccs1)[C@@H]1CO1 | 0.000 |
| C=C/C=C(/C(=O)c1cccs1)[C@@H]1CO1 | 0.005 |

## C19H22O (±0.013 eV)

| isomer | ΔH relative to the lowest isomer listed (eV) |
| --- | --- |
| c1ccc2cc(O[C@H]3CC[C@@H]4CC[C@@H]4CC3)ccc2c1 | 0.000 |
| c1ccc2cc(O[C@@H]3CC[C@@H]4CC[C@@H]4CC3)ccc2c1 | 0.087 |
| c1ccc2cc(OC3CC[C@@H]4CC[C@H]4CC3)ccc2c1 | 0.039 |

## C8H16O3S (±0.01 eV)

| isomer | ΔH relative to the lowest isomer listed (eV) |
| --- | --- |
| C[C@@]1(S(C)(=O)=O)CCCC[C@H]1O | 0.000 |
| C[C@@]1(S(C)(=O)=O)CCCC[C@@H]1O | 0.046 |

## C14H28BrN7OSi (±0.015 eV)

| isomer | ΔH relative to the lowest isomer listed (eV) |
| --- | --- |
| CN[C@@H]1CCC[C@@](NN)(N(C)c2nnno2)[C@H]2[C@@H]1[C@H]2[Si](C)(C)CBr | 0.000 |
| CN[C@@H]1CCC[C@@](NN)(N(C)c2nnno2)[C@@H]2[C@@H]1[C@H]2[Si](C)(C)CBr | 0.231 |
| CN[C@@H]1CCC[C@](NN)(N(C)c2nnno2)[C@@H]2[C@@H]1[C@H]2[Si](C)(C)CBr | 0.046 |
| CN[C@@H]1CCC[C@@](NN)(N(C)c2nnno2)[C@@H]2[C@@H]1[C@@H]2[Si](C)(C)CBr | 0.323 |

## C11H12N2O2 (±0.03 eV)

| isomer | ΔH relative to the lowest isomer listed (eV) |
| --- | --- |
| CC/C=C/C=N/c1ccc([N+](=O)[O-])cc1 | 3.054 |
| COc1ccc(/C=C/C=N/C(N)=O)cc1 | 0.000 |
| NC/C=C/C=C/c1ccc([N+](=O)[O-])cc1 | 3.147 |
| CC(=O)O/N=C/C=C/c1ccc(N)cc1 | 1.077 |
| CC(=O)O/C=C/C=N/c1ccc(N)cc1 | 0.111 |

## C5H10FNO (±0.016 eV)

| isomer | ΔH relative to the lowest isomer listed (eV) |
| --- | --- |
| N[C@@H](CO)[C@@H]1C[C@H]1F | 1.150 |
| O[C@@H]1CCN[C@@H](F)C1 | 0.000 |

## C11H15N3O6 (±0.04 eV)

| isomer | ΔH relative to the lowest isomer listed (eV) |
| --- | --- |
| C#CN1CC[C@@]2(OC)NCN(C(=O)O)[C@@]2(C(=O)O)CO1 | 0.519 |
| CC(C)(C)/C=C/OC(=O)[C@@H](CO)C(=O)Oc1nnno1 | 0.000 |

## C11H15NO2S (±0.011 eV)

| isomer | ΔH relative to the lowest isomer listed (eV) |
| --- | --- |
| CS(=O)(=O)C/N=C/CCc1ccccc1 | 0.000 |
| CS(=O)(=O)C/N=C\CCc1ccccc1 | 0.114 |